**Bond strengths (calculated, isolated molecules, 298.15 K, some bonds left out, from a machine-learned potential, ±2 kJ/mol)**

CCOC(=O)C(N)C(=O)O:

bond: radicals formed; bond dissociation enthalpy (kJ/mol)
- C-C: methyl radical, [CH3] + [CH2]OC(=O)C(N)C(=O)O; 383
- C-O: ethyl radical, [CH2]C + NC(C([O])=O)C(=O)O; 384
- C-O: CC[O] + NC([C]=O)C(=O)O; 423
- C-C: CCO[C]=O + N[CH]C(=O)O; 299
- C-N: CCOC(=O)[CH]C(=O)O + amino radical, [NH2]; 332
- C-C: CCOC(=O)[CH]N + O=[C]O; 300
- C-O: CCOC(=O)C(N)[C]=O + hydroxyl radical, [OH]; 458
- C-H: [CH2]COC(=O)C(N)C(=O)O + hydrogen atom, [H]; 432
- C-H: C[CH]OC(=O)C(N)C(=O)O + hydrogen atom, [H]; 413
- C-H: CCOC(=O)[C](N)C(=O)O + hydrogen atom, [H]; 319
- N-H: CCOC(=O)C([NH])C(=O)O + hydrogen atom, [H]; 433

CCOC(=O)C(N)C(C)=O:

- C-C: methyl radical, [CH3] + [CH2]OC(=O)C(N)C(C)=O; 380
- C-O: CC[O] + CC(=O)C(N)[C]=O; 422
- C-N: CCOC(=O)[CH]C(C)=O + amino radical, [NH2]; 329
- C-C: CCOC(=O)[CH]N + acetyl radical, C[C]=O; 264
- C-C: CCOC(=O)C(N)[C]=O + methyl radical, [CH3]; 357
- C-H: [CH2]COC(=O)C(N)C(C)=O + hydrogen atom, [H]; 430
- C-H: C[CH]OC(=O)C(N)C(C)=O + hydrogen atom, [H]; 410
- C-H: CCOC(=O)[C](N)C(C)=O + hydrogen atom, [H]; 295
- N-H: CCOC(=O)C([NH])C(C)=O + hydrogen atom, [H]; 431
- C-H: [CH2]C(=O)C(N)C(=O)OCC + hydrogen atom, [H]; 402

CCOC(=O)C(N)CC:

- C-C: methyl radical, [CH3] + [CH2]OC(=O)C(N)CC; 378
- C-O: CC[O] + CCC(N)[C]=O; 417
- C-C: CCO[C]=O + CC[CH]N; 363
- C-N: CC[CH]C(=O)OCC + amino radical, [NH2]; 337
- C-C: CCOC(=O)[CH]N + ethyl radical, [CH2]C; 294
- C-C: [CH2]C(N)C(=O)OCC + methyl radical, [CH3]; 378
- C-H: [CH2]COC(=O)C(N)CC + hydrogen atom, [H]; 430
- C-H: C[CH]OC(=O)C(N)CC + hydrogen atom, [H]; 410
- C-H: CCOC(=O)[C](N)CC + hydrogen atom, [H]; 333
- N-H: CCOC(=O)C([NH])CC + hydrogen atom, [H]; 422
- C-H: C[CH]C(N)C(=O)OCC + hydrogen atom, [H]; 416
- C-H: [CH2]CC(N)C(=O)OCC + hydrogen atom, [H]; 424

CCOC(=O)C(N)CO:

- C-C: methyl radical, [CH3] + [CH2]OC(=O)C(N)CO; 379
- C-O: CC[O] + NC([C]=O)CO; 421
- C-C: CCO[C]=O + N[CH]CO; 366
- C-N: CCOC(=O)[CH]CO + amino radical, [NH2]; 345
- C-C: CCOC(=O)[CH]N + [CH2]O; 294
- C-O: [CH2]C(N)C(=O)OCC + hydroxyl radical, [OH]; 406
- C-H: [CH2]COC(=O)C(N)CO + hydrogen atom, [H]; 431
- C-H: C[CH]OC(=O)C(N)CO + hydrogen atom, [H]; 410
- C-H: CCOC(=O)[C](N)CO + hydrogen atom, [H]; 342
- N-H: CCOC(=O)C([NH])CO + hydrogen atom, [H]; 428
- C-H: CCOC(=O)C(N)[CH]O + hydrogen atom, [H]; 394
- O-H: CCOC(=O)C(N)C[O] + hydrogen atom, [H]; 449

CCOC(=O)C(N)N:

- C-C: methyl radical, [CH3] + [CH2]OC(=O)C(N)N; 378
- C-O: CC[O] + NC(N)[C]=O; 415
- C-C: CCO[C]=O + N[CH]N; 354
- C-N: CCOC(=O)[CH]N + amino radical, [NH2]; 290
- C-H: [CH2]COC(=O)C(N)N + hydrogen atom, [H]; 430
- C-H: C[CH]OC(=O)C(N)N + hydrogen atom, [H]; 410
- C-H: CCOC(=O)[C](N)N + hydrogen atom, [H]; 314
- N-H: CCOC(=O)C([NH])N + hydrogen atom, [H]; 424

CCOC(=O)C(N)NC(C)=O:

- C-C: methyl radical, [CH3] + [CH2]OC(=O)C(N)NC(C)=O; 373
- C-O: ethyl radical, [CH2]C + CC(=O)NC(N)C([O])=O; 375
- C-O: CC[O] + CC(=O)NC(N)[C]=O; 419
- C-C: CCO[C]=O + CC(=O)N[CH]N; 354
- C-N: CCOC(=O)[CH]NC(C)=O + amino radical, [NH2]; 297
- C-N: CCOC(=O)[CH]N + CC([NH])=O; 324
- C-N: CCOC(=O)C([NH])N + acetyl radical, C[C]=O; 401
- C-C: CCOC(=O)C(N)N[C]=O + methyl radical, [CH3]; 370
- C-H: [CH2]COC(=O)C(N)NC(C)=O + hydrogen atom, [H]; 432
- C-H: C[CH]OC(=O)C(N)NC(C)=O + hydrogen atom, [H]; 403
- C-H: CCOC(=O)[C](N)NC(C)=O + hydrogen atom, [H]; 308
- N-H: CCOC(=O)C([NH])NC(C)=O + hydrogen atom, [H]; 423
- N-H: CCOC(=O)C(N)[N]C(C)=O + hydrogen atom, [H]; 453
- C-H: [CH2]C(=O)NC(N)C(=O)OCC + hydrogen atom, [H]; 413

CCOC(=O)C(N)O:

- C-C: methyl radical, [CH3] + [CH2]OC(=O)C(N)O; 381
- C-O: CC[O] + NC(O)[C]=O; 427
- C-C: CCO[C]=O + N[CH]O; 369
- C-N: CCOC(=O)[CH]O + amino radical, [NH2]; 317
- C-O: CCOC(=O)[CH]N + hydroxyl radical, [OH]; 337
- C-H: [CH2]COC(=O)C(N)O + hydrogen atom, [H]; 431
- C-H: C[CH]OC(=O)C(N)O + hydrogen atom, [H]; 411
- C-H: CCOC(=O)[C](N)O + hydrogen atom, [H]; 328
- N-H: CCOC(=O)C([NH])O + hydrogen atom, [H]; 431
- O-H: CCOC(=O)C(N)[O] + hydrogen atom, [H]; 456

CCOC(=O)C(N)OC:

- C-C: methyl radical, [CH3] + [CH2]OC(=O)C(N)OC; 380
- C-O: ethyl radical, [CH2]C + COC(N)C([O])=O; 379
- C-O: CC[O] + COC(N)[C]=O; 416
- C-C: CCO[C]=O + CO[CH]N; 359
- C-N: CCOC(=O)[CH]OC + amino radical, [NH2]; 333
- C-O: CCOC(=O)[CH]N + methoxy radical, C[O]; 290
- C-O: CCOC(=O)C(N)[O] + methyl radical, [CH3]; 355
- C-H: [CH2]COC(=O)C(N)OC + hydrogen atom, [H]; 431
- C-H: C[CH]OC(=O)C(N)OC + hydrogen atom, [H]; 410
- C-H: CCOC(=O)[C](N)OC + hydrogen atom, [H]; 344
- N-H: CCOC(=O)C([NH])OC + hydrogen atom, [H]; 437
- C-H: [CH2]OC(N)C(=O)OCC + hydrogen atom, [H]; 404